**Conformers, calculated (isolated molecules, atoms numbered as in the SMILES, hydrogens last, ±0.1 kcal/mol)**

CC[C@@H](O)[C@H]1SCCCC[C@H]1Nc1nccc(O)n1

{"conformer": "1", "shape": "C1-C2-C3-O4 57°; C2-C3-O4-H26 73°; C2-C3-C5-S6 -58°; C10-C11-N12-C13 -73°; C11-N12-C13-N14 -11°", "relative_energy_kcal_per_mol": 0.00}
{"conformer": "2", "shape": "C1-C2-C3-O4 -70°; C2-C3-O4-H26 81°; C2-C3-C5-S6 -71°; C10-C11-N12-C13 -118°; C11-N12-C13-N14 -7°", "relative_energy_kcal_per_mol": 1.54}
{"conformer": "3", "shape": "C1-C2-C3-O4 61°; C2-C3-O4-H26 47°; C2-C3-C5-S6 65°; C10-C11-N12-C13 -78°; C11-N12-C13-N14 -8°", "relative_energy_kcal_per_mol": 1.92}
{"conformer": "4", "shape": "C1-C2-C3-O4 -65°; C2-C3-O4-H26 -49°; C2-C3-C5-S6 58°; C10-C11-N12-C13 -74°; C11-N12-C13-N14 -12°; hydrogen bond N12-H···O4 2.09 Å", "relative_energy_kcal_per_mol": 2.44}
{"conformer": "5", "shape": "C1-C2-C3-O4 57°; C2-C3-O4-H26 -60°; C2-C3-C5-S6 44°; C10-C11-N12-C13 -78°; C11-N12-C13-N14 0°; hydrogen bond N12-H···O4 1.95 Å", "relative_energy_kcal_per_mol": 2.84}

C=C[C@@H](S)O/C=C/C#N

{"conformer": "1", "shape": "C1-C2-C3-S4 112°; C2-C3-S4-H14 44°; C2-C3-O5-C6 162°; C3-O5-C6-C7 2°", "relative_energy_kcal_per_mol": 0.00}
{"conformer": "2", "shape": "C1-C2-C3-S4 -115°; C2-C3-S4-H14 46°; C2-C3-O5-C6 82°; C3-O5-C6-C7 -7°", "relative_energy_kcal_per_mol": 0.12}
{"conformer": "3", "shape": "C1-C2-C3-S4 17°; C2-C3-S4-H14 50°; C2-C3-O5-C6 159°; C3-O5-C6-C7 2°", "relative_energy_kcal_per_mol": 0.25}
{"conformer": "4", "shape": "C1-C2-C3-S4 12°; C2-C3-S4-H14 -171°; C2-C3-O5-C6 -60°; C3-O5-C6-C7 179°", "relative_energy_kcal_per_mol": 0.34}
{"conformer": "5", "shape": "C1-C2-C3-S4 119°; C2-C3-S4-H14 -177°; C2-C3-O5-C6 -62°; C3-O5-C6-C7 168°", "relative_energy_kcal_per_mol": 0.98}